Computed electron affinities of radicals (isolated molecules, 298.15 K, ±3 kJ/mol)

| radical | anion | electron affinity (kJ/mol) |
| --- | --- | --- |
| O=C([N]c1cnno1)NC1(NC(=O)c2ncncn2)CCC1Br | O=C([N-]c1cnno1)NC1(NC(=O)c2ncncn2)CCC1Br | 362 |
| O=C([N]C1(NC(=O)c2ncncn2)CCC1Br)Nc1cnno1 | O=C([N-]C1(NC(=O)c2ncncn2)CCC1Br)Nc1cnno1 | 382 |
| O=C(Nc1cnno1)NC1([N]C(=O)c2ncncn2)CCC1Br | O=C(Nc1cnno1)NC1([N-]C(=O)c2ncncn2)CCC1Br | 408 |
| [O]C=CC(=O)CF | O=C(C=C[O-])CF | 301 |
| O=C([CH]F)C=CO | O=C(C=CO)[CH-]F | 214 |